**Conformers (calculated, isolated molecules, atoms numbered as in the SMILES, hydrogens last, ±0.4 kJ/mol)**

**C#CC/C=N/CC1CC1**

conformer	shape	energy above the lowest (kJ/mol)
1	C2-C3-C4-N5 -128°; C4-N5-C6-C7 -116°; N5-C6-C7-C8 153°	0.0
2	C2-C3-C4-N5 130°; C4-N5-C6-C7 -117°; N5-C6-C7-C8 155°	0.1
3	C2-C3-C4-N5 -132°; C4-N5-C6-C7 115°; N5-C6-C7-C8 -84°	0.2
4	C2-C3-C4-N5 -128°; C4-N5-C6-C7 -116°; N5-C6-C7-C8 -81°	1.6
5	C2-C3-C4-N5 -130°; C4-N5-C6-C7 118°; N5-C6-C7-C8 151°	1.7

**CP(C)c1cccc(-c2ccc(C#N)cc2)c1**

conformer	shape	energy above the lowest (kJ/mol)
1	C1-P2-C4-C5 50°; C7-C8-C9-C10 142°	0.0
2	C1-P2-C4-C5 125°; C7-C8-C9-C10 141°	0.1
3	C1-P2-C4-C5 -7°; C7-C8-C9-C10 38°	0.4
4	C1-P2-C4-C5 166°; C7-C8-C9-C10 38°	0.7

**O=C1[C@@H]([SiH3])CC[C@@H]1C(F)(F)F**

conformer	shape	energy above the lowest (kJ/mol)
1	C6-C7-C8-F9 173°	0.0
2	C6-C7-C8-F9 -59°	0.1

**COCC[C@@H](N)C(C)=O**

conformer	shape	energy above the lowest (kJ/mol)
1	C1-O2-C3-C4 167°; O2-C3-C4-C5 -67°; C3-C4-C5-N6 -58°; C4-C5-N6-H18 139°; C4-C5-C7-C8 53°; hydrogen bond N6-H···O9 2.11 Å	0.0
2	C1-O2-C3-C4 -176°; O2-C3-C4-C5 67°; C3-C4-C5-N6 69°; C4-C5-N6-H18 85°; C4-C5-C7-C8 66°	1.0
3	C1-O2-C3-C4 -178°; O2-C3-C4-C5 -57°; C3-C4-C5-N6 -178°; C4-C5-N6-H18 -170°; C4-C5-C7-C8 103°	4.2
4	C1-O2-C3-C4 78°; O2-C3-C4-C5 56°; C3-C4-C5-N6 171°; C4-C5-N6-H18 -55°; C4-C5-C7-C8 128°	6.3
5	C1-O2-C3-C4 177°; O2-C3-C4-C5 175°; C3-C4-C5-N6 59°; C4-C5-N6-H18 -178°; C4-C5-C7-C8 61°	6.4